Relaxed molecules: calculated positions (nm); atoms in the order of the SMILES, hydrogens last

atom x y z
C1 -0.2858 0.2967 0.2955
C2 -0.1810 0.2355 0.2061
O3 -0.0935 0.3017 0.1528
N4 -0.1888 0.1013 0.1891
C5 -0.0913 0.0326 0.1092
C6 -0.1213 -0.1150 0.1156
O7 -0.2122 -0.1627 0.1777
O8 -0.0398 -0.1988 0.0467
N9 0.0636 -0.1302 -0.0241
C10 0.1356 -0.2153 -0.0859
P11 0.2837 -0.1621 -0.1766
C12 0.2352 -0.2254 -0.3422
C13 0.2477 0.0162 -0.1955
H14 -0.3635 0.2264 0.3244
H15 -0.3303 0.3811 0.2435
H16 -0.2367 0.3347 0.3848
H17 -0.2592 0.0455 0.2345
H18 -0.0931 0.0661 0.0055
H19 0.0100 0.0512 0.1446
H20 0.1128 -0.3216 -0.0791
H21 0.3118 -0.1964 -0.4140
H22 0.1390 -0.1858 -0.3747
H23 0.2308 -0.3342 -0.3404
H24 0.1484 0.0335 -0.2368
H25 0.3229 0.0593 -0.2616
H26 0.2549 0.0653 -0.0987

Bonds of each atom but hydrogen, with their lengths:
C1: C2 0.1507, H14 0.1087, H15 0.1087, H16 0.1088
C2: C1 0.1507, O3 0.1220, N4 0.1355
O3: C2 0.1220
N4: C2 0.1355, C5 0.1436, H17 0.1007
C5: N4 0.1436, C6 0.1508, H18 0.1090, H19 0.1089
C6: C5 0.1508, O7 0.1200, O8 0.1357
O7: C6 0.1200
O8: C6 0.1357, N9 0.1429
N9: O8 0.1429, C10 0.1275
C10: N9 0.1275, P11 0.1816, H20 0.1089
P11: C10 0.1816, C12 0.1838, C13 0.1829
C12: P11 0.1838, H21 0.1089, H22 0.1090, H23 0.1089
C13: P11 0.1829, H24 0.1089, H25 0.1090, H26 0.1088

Double bonds: C2=O3, C6=O7, N9=C10

SMILES: CC(=O)NCC(=O)O/N=C/P(C)C

atom x y z
C1 0.0364 0.0910 0.2564
O2 0.1180 0.0945 0.1410
O3 0.0731 -0.0172 0.0596
C4 0.0254 0.0383 -0.0635
C5 0.1397 0.0963 -0.1441
C6 -0.0456 -0.0757 -0.1347
C7 -0.1640 -0.1325 -0.0581
O8 -0.1260 -0.2146 0.0508
H9 0.0705 0.1745 0.3172
H10 -0.0688 0.1044 0.2306
H11 0.0501 -0.0024 0.3108
H12 -0.0473 0.1164 -0.0385
H13 0.1018 0.1414 -0.2358
H14 0.2103 0.0176 -0.1702
H15 0.1917 0.1726 -0.0867
H16 0.0257 -0.1557 -0.1558
H17 -0.0803 -0.0366 -0.2306
H18 -0.2236 -0.1957 -0.1237
H19 -0.2284 -0.0504 -0.0242
H20 -0.0589 -0.1662 0.0998

Bonds of each atom but hydrogen, with their lengths:
C1: O2 0.1414, H9 0.1088, H10 0.1091, H11 0.1090
O2: C1 0.1414, O3 0.1453
O3: O2 0.1453, C4 0.1432
C4: O3 0.1432, C5 0.1514, C6 0.1520, H12 0.1096
C5: C4 0.1514, H13 0.1090, H14 0.1089, H15 0.1087
C6: C4 0.1520, C7 0.1520, H16 0.1092, H17 0.1092
C7: C6 0.1520, O8 0.1416, H18 0.1089, H19 0.1097
O8: C7 0.1416, H20 0.0962

SMILES: COO[C@@H](C)CCO